## Calculated reaction energies (isolated molecules, 298.15 K, ±0.5 kcal/mol)

| reaction | type | ΔH (kcal/mol) | ΔG (kcal/mol) |
| --- | --- | --- | --- |
| OC1CCC1 + [H][H] → CCC(C)O | opening of the four-membered ring with hydrogen | -35.6 | -28.5 |
| CPC1CCC1 + ClCl → CPC1CCC1Cl + Cl | chlorination of a saturated carbon | -33.2 | -32.8 |